**Conformers (calculated, gas phase, atoms numbered as in the SMILES, hydrogens last, from a machine-learned potential, ±0.4 kJ/mol)**

c1ccc(CO[C@H]2CC[C@@H]3CC[C@H]4CN[C@@H]4[C@H]32)nc1:

conformer: shape | energy above the lowest (kJ/mol)
1: C3-C4-C5-O6 29°; C4-C5-O6-C7 133°; C5-O6-C7-C8 167°; C9 on C10 equatorial; C14 on C13 equatorial; N15 on C16 equatorial; C7 on C17 equatorial | 0.00
2: C3-C4-C5-O6 9°; C4-C5-O6-C7 79°; C5-O6-C7-C8 80°; C9 on C10 equatorial; C14 on C13 equatorial; N15 on C16 equatorial; C7 on C17 equatorial | 4.20
3: C3-C4-C5-O6 -2°; C4-C5-O6-C7 176°; C5-O6-C7-C8 78°; C9 on C10 equatorial; C14 on C13 equatorial; N15 on C16 equatorial; C7 on C17 equatorial | 4.49
4: C3-C4-C5-O6 4°; C4-C5-O6-C7 -175°; C5-O6-C7-C8 80°; C9 on C10 equatorial; C14 on C13 equatorial; N15 on C16 equatorial; C7 on C17 equatorial | 4.64

c1ccc(CO[C@H]2CC[C@H]3CCCCC[C@H]32)cc1:

1: C3-C4-C5-O6 67°; C4-C5-O6-C7 66°; C5-O6-C7-C8 149° | 0.00
2: C3-C4-C5-O6 -47°; C4-C5-O6-C7 -63°; C5-O6-C7-C8 175° | 1.06
3: C3-C4-C5-O6 -158°; C4-C5-O6-C7 -175°; C5-O6-C7-C8 175° | 3.26
4: C3-C4-C5-O6 -89°; C4-C5-O6-C7 178°; C5-O6-C7-C8 173° | 4.41
5: C3-C4-C5-O6 160°; C4-C5-O6-C7 175°; C5-O6-C7-C8 71° | 6.05

c1ccc(CO[C@H]2CC[C@H]3CCCCC[C@@H]32)cc1:

1: C3-C4-C5-O6 -144°; C4-C5-O6-C7 72°; C5-O6-C7-C8 84° | 0.00
2: C3-C4-C5-O6 -126°; C4-C5-O6-C7 69°; C5-O6-C7-C8 79° | 2.30
3: C3-C4-C5-O6 -123°; C4-C5-O6-C7 -177°; C5-O6-C7-C8 81° | 4.14
4: C3-C4-C5-O6 -62°; C4-C5-O6-C7 -67°; C5-O6-C7-C8 91° | 4.28